Conformers, calculated (gas phase, atoms numbered as in the SMILES, hydrogens last, ±0.4 kJ/mol):

**C#CCC[C@](O)(OC)C(F)(F)F**

{"conformer": "1", "shape": "C2-C3-C4-C5 -63°; C3-C4-C5-O6 74°; C4-C5-O6-H18 -43°; C4-C5-O7-C8 177°; C4-C5-C9-F10 -51°", "delta_e_kj_per_mol": 0.0}
{"conformer": "2", "shape": "C2-C3-C4-C5 -169°; C3-C4-C5-O6 177°; C4-C5-O6-H18 177°; C4-C5-O7-C8 57°; C4-C5-C9-F10 -50°", "delta_e_kj_per_mol": 4.9}
{"conformer": "3", "shape": "C2-C3-C4-C5 170°; C3-C4-C5-O6 -58°; C4-C5-O6-H18 -178°; C4-C5-O7-C8 55°; C4-C5-C9-F10 57°", "delta_e_kj_per_mol": 9.4}
{"conformer": "4", "shape": "C2-C3-C4-C5 -179°; C3-C4-C5-O6 62°; C4-C5-O6-H18 163°; C4-C5-O7-C8 173°; C4-C5-C9-F10 73°", "delta_e_kj_per_mol": 10.3}
{"conformer": "5", "shape": "C2-C3-C4-C5 -173°; C3-C4-C5-O6 -179°; C4-C5-O6-H18 -45°; C4-C5-O7-C8 178°; C4-C5-C9-F10 -44°", "delta_e_kj_per_mol": 11.5}

**N=Cc1ccco1**

{"conformer": "1", "shape": "N1-C2-C3-C4 180°", "delta_e_kj_per_mol": 0.0}
{"conformer": "2", "shape": "N1-C2-C3-C4 0°", "delta_e_kj_per_mol": 6.5}